# Isomers, calculated (gas phase, 298.15 K)

## C6H11F2N (±0.008 eV)

isomer,relative enthalpy (eV)
CN(C)[C@@H]1C[C@@H]1C(F)F,0.000
CN(C)[C@@H]1C[C@H]1C(F)F,0.007

## C6H9ClO (±0.008 eV)

isomer,relative enthalpy (eV)
C=CCOC/C=C\Cl,0.000
C=CCOC/C=C/Cl,0.014

## C12H15BrO (±0.01 eV)

isomer,relative enthalpy (eV)
Br[C@@H](CCCc1ccccc1)[C@H]1CO1,0.000
Br[C@@H](CCCc1ccccc1)[C@@H]1CO1,0.042

## C6H9NOSi (±0.008 eV)

isomer,relative enthalpy (eV)
C=C([SiH3])CO/C=C/C#N,0.000
C=C([SiH3])CO/C=C\C#N,0.047

## C8H12O3 (±0.009 eV)

isomer,relative enthalpy (eV)
CO[C@@H]1CCC(=O)[C@@H](C=O)C1,0.000
CO[C@@H]1CCC(=O)[C@H](C=O)C1,0.017

## C15H22F3NO4S (±0.04 eV)

isomer,relative enthalpy (eV)
O=C(O[C@@H]1CCC[C@@H]2[C@@H](OC(F)(F)F)C[C@@]21CCO)N1CCCS1,0.000
CS(=O)(=O)[C@@]12C[C@@H]1[C@@H](C(F)(F)F)[C@H]2[C@@H](O)[C@H]1C[C@H]2CNCC[C@H]2O1,1.722

## C12H15N3O5S (±0.013 eV)

isomer,relative enthalpy (eV)
COC(=O)c1c[nH]nc1NC(=O)[C@@H]1CC[C@@H](C(=O)OC)S1,0.000
COC(=O)c1c[nH]nc1NC(=O)[C@@H]1CC[C@H](C(=O)OC)S1,0.008

## C10H18ClN7O2 (±0.013 eV)

isomer,relative enthalpy (eV)
C#COCC[C@@](Cl)([C@H](C)CNN)n1nnc([C@@H](N)O)n1,0.000
C#COCC[C@@](Cl)([C@H](C)CNN)n1nnc([C@H](N)O)n1,0.006
C#COCC[C@@](Cl)([C@@H](C)CNN)n1nnc([C@H](N)O)n1,0.110
C#COCC[C@@](Cl)([C@@H](C)CNN)n1nnc([C@@H](N)O)n1,0.135